**Bond strengths of CC(C)CSCC(N)=O (computed, gas phase, 298.15 K, ±2 kJ/mol)**

{"bond": "C-C", "radicals_formed": "methyl radical ([CH3]) + C[CH]CSCC(N)=O", "bond_dissociation_enthalpy_kj_per_mol": 364.6}
{"bond": "C-C", "radicals_formed": "isopropyl radical (C[CH]C) + [CH2]SCC(N)=O", "bond_dissociation_enthalpy_kj_per_mol": 342.9}
{"bond": "C-S", "radicals_formed": "[CH2]C(C)C + NC(=O)C[S]", "bond_dissociation_enthalpy_kj_per_mol": 314.5}
{"bond": "C-S", "radicals_formed": "CC(C)C[S] + [CH2]C(N)=O", "bond_dissociation_enthalpy_kj_per_mol": 298.4}
{"bond": "C-C", "radicals_formed": "[CH2]SCC(C)C + N[C]=O", "bond_dissociation_enthalpy_kj_per_mol": 337.4}
{"bond": "C-N", "radicals_formed": "CC(C)CSC[C]=O + amino radical ([NH2])", "bond_dissociation_enthalpy_kj_per_mol": 419.5}
{"bond": "C-H", "radicals_formed": "[CH2]C(C)CSCC(N)=O + hydrogen atom ([H])", "bond_dissociation_enthalpy_kj_per_mol": 425.9}
{"bond": "C-H", "radicals_formed": "C[C](C)CSCC(N)=O + hydrogen atom ([H])", "bond_dissociation_enthalpy_kj_per_mol": 397.5}
{"bond": "C-H", "radicals_formed": "CC(C)[CH]SCC(N)=O + hydrogen atom ([H])", "bond_dissociation_enthalpy_kj_per_mol": 394.2}
{"bond": "C-H", "radicals_formed": "CC(C)CS[CH]C(N)=O + hydrogen atom ([H])", "bond_dissociation_enthalpy_kj_per_mol": 374.1}
{"bond": "N-H", "radicals_formed": "CC(C)CSCC([NH])=O + hydrogen atom ([H])", "bond_dissociation_enthalpy_kj_per_mol": 473.4}